## Conformers (calculated, isolated molecules, atoms numbered as in the SMILES, hydrogens last, from a machine-learned potential, ±0.4 kJ/mol)

### C[S@@](=O)[C@@H]1C(=O)NC(=O)[C@@H]1S(C)(=O)=O

conformer  shape                                  ΔE (kJ/mol)
1          C1-S2-C4-C5 -64°; C8-C10-S11-C12 -39°  0.00
2          C1-S2-C4-C5 -77°; C8-C10-S11-C12 66°   4.81
3          C1-S2-C4-C5 -174°; C8-C10-S11-C12 63°  16.77
4          C1-S2-C4-C5 63°; C8-C10-S11-C12 63°    25.65

### C[S@@](=O)[C@@H]1C(=O)NC(=O)[C@H]1S(C)(=O)=O

conformer  shape                                   ΔE (kJ/mol)
1          C1-S2-C4-C5 -63°; C8-C10-S11-C12 -68°   0.00
2          C1-S2-C4-C5 41°; C8-C10-S11-C12 -72°    6.48
3          C1-S2-C4-C5 49°; C8-C10-S11-C12 -173°   16.13
4          C1-S2-C4-C5 -66°; C8-C10-S11-C12 39°    17.98
5          C1-S2-C4-C5 -164°; C8-C10-S11-C12 -64°  19.15

### C[S@@](=O)[C@H]1C(=O)NC(=O)[C@@H]1S(C)(=O)=O

conformer  shape                                 ΔE (kJ/mol)
1          C1-S2-C4-C5 165°; C8-C10-S11-C12 66°  0.00
2          C1-S2-C4-C5 87°; C8-C10-S11-C12 71°   7.49
3          C1-S2-C4-C5 76°; C8-C10-S11-C12 168°  17.65
4          C1-S2-C4-C5 -42°; C8-C10-S11-C12 67°  26.14